# Acidities, computed (gas phase, 298.15 K, ±1.9 kJ/mol)

## CC(C)(C)CC(O)C#N

{"ion_formed": "CC(C)(C)CC([O-])C#N", "atom": "O", "deprotonation_enthalpy_kj_per_mol": 1475.3}
{"ion_formed": "CC(C)(C)C[C-](O)C#N", "atom": "C", "deprotonation_enthalpy_kj_per_mol": 1554.2}

## CC(C)(C)CC(O)O

{"ion_formed": "CC(C)(C)CC([O-])O", "atom": "O", "deprotonation_enthalpy_kj_per_mol": 1510.1}

## CC(C)CC(O)CO

{"ion_formed": "CC(C)CC([O-])CO", "atom": "O", "deprotonation_enthalpy_kj_per_mol": 1510.0}
{"ion_formed": "CC(C)CC(O)C[O-]", "atom": "O", "deprotonation_enthalpy_kj_per_mol": 1518.5}

## CC(O)C(F)F

{"ion_formed": "CC([O-])C(F)F", "atom": "O", "deprotonation_enthalpy_kj_per_mol": 1532.2}